Computed forces (nN, ±0.014) and positions (pm), distorted molecules. Atoms in the order of the SMILES, hydrogens last

## O=C(Cc1cccs1)C(=O)CC(F)F

Energy above the relaxed shape: 83 zJ

22
forces, positions
O 2.451 -2.912 0.393 234.0 -93.6 31.8
C -2.592 4.135 0.565 156.9 -5.2 23.4
C -0.624 -0.309 -4.958 119.6 92.4 141.0
C -4.914 -0.386 0.889 -11.1 52.7 191.1
C 0.928 0.330 0.021 -139.0 100.4 158.5
C 6.158 -1.281 0.651 -248.4 33.0 226.3
C -0.448 1.360 -1.200 -199.6 -67.6 309.7
S -0.563 -0.132 0.256 -27.4 -78.2 302.7
C -1.806 2.291 0.637 83.5 20.5 -110.7
O 1.497 -1.716 0.506 21.1 124.7 -129.3
C 4.216 -1.296 -1.131 86.0 -90.1 -208.8
C -2.347 -2.348 -0.781 43.7 -46.2 -345.1
F 0.639 0.077 0.786 26.5 -155.8 -428.4
F 1.598 1.254 -0.351 131.8 31.8 -404.1
H 2.646 -0.204 2.441 193.6 83.9 212.1
H -0.088 -0.102 0.309 116.5 192.9 98.4
H -0.235 -1.231 0.881 -148.4 186.2 88.9
H -3.204 0.718 -0.326 -347.2 59.8 217.6
H 0.511 0.185 -0.281 -258.2 -132.3 374.4
H -0.779 -0.529 0.142 27.1 -172.1 -172.0
H -2.204 0.980 0.300 192.2 -132.9 -216.4
H -0.837 1.117 0.252 -52.6 -0.3 -345.8

## C[S@](=O)[C@@H](O)[C@H](O)C[Si](C)(C)C

Energy above the relaxed shape: 891 zJ

30
forces, positions
C 4.227 4.609 5.157 201.9 -271.8 329.7
S -0.604 6.654 5.101 191.1 -114.4 255.2
O 2.379 -1.653 -0.715 90.1 -28.8 337.4
C -3.338 -11.122 -4.973 107.7 -135.1 110.5
O 8.074 -2.014 -0.717 3.2 -245.6 120.8
C 2.153 4.353 19.501 52.4 -24.0 32.8
O -0.213 0.793 1.916 -60.3 17.3 120.3
C -6.738 -2.517 -14.836 13.0 -29.0 -90.7
Si -4.296 1.430 0.692 -76.1 119.6 -167.8
C 7.887 -17.010 11.592 -269.9 123.9 -130.4
C 4.665 4.107 2.240 -72.1 110.5 -356.8
C 4.325 0.620 -4.055 -6.5 279.1 -100.2
H 2.140 -2.606 -1.289 266.6 -323.2 267.7
H -5.890 -2.971 0.230 110.9 -309.0 344.0
H -0.886 -0.734 -4.692 244.1 -249.3 441.4
H 2.523 0.024 -1.121 169.0 -195.7 48.0
H -8.142 4.598 1.777 -67.1 -194.2 134.7
H 1.559 2.593 -1.908 125.4 47.1 64.8
H -0.599 -1.124 -3.526 -25.9 34.1 216.5
H 0.926 1.512 1.167 -53.9 -117.9 -117.7
H 2.482 -0.316 -1.759 93.3 -45.4 -156.0
H -0.436 4.351 -0.433 -298.6 11.9 -157.3
H 1.017 1.637 -6.289 -288.2 108.8 1.3
H -6.395 10.245 -5.296 -305.3 202.7 -165.4
H -1.874 -2.779 -1.567 -106.8 21.8 -395.7
H -2.006 0.256 -0.291 40.0 112.3 -378.2
H 0.396 -1.638 0.206 -117.1 204.3 -397.6
H -0.656 0.080 3.458 2.6 272.3 2.8
H -1.979 -0.231 0.159 105.1 282.8 -129.0
H -0.701 -1.146 0.274 -39.7 379.2 -132.6

## CC(=O)N[C@H](B(O)O)c1ccccc1

Energy above the relaxed shape: 795 zJ

26
forces, positions
C 16.007 -4.968 5.021 34.5 -87.2 361.9
C -10.697 12.892 -1.515 -9.1 -4.4 266.6
O 1.908 -1.914 -0.357 -79.4 98.9 303.7
N 4.576 -2.666 -5.797 -9.2 -26.7 140.3
C -3.495 -1.550 -0.272 -34.4 69.4 26.5
B 2.955 2.350 2.947 -206.3 71.9 13.6
O 5.661 0.996 4.764 -285.8 107.8 117.5
O 15.719 -2.259 -5.578 -266.1 62.5 -101.9
C -1.126 7.823 7.699 37.6 17.8 -104.0
C -6.395 0.461 7.990 129.8 107.9 -163.1
C 7.994 -4.344 -13.700 192.1 68.1 -265.1
C -5.315 1.047 0.786 171.2 -63.9 -323.5
C 8.102 -2.417 -3.072 52.6 -136.2 -274.3
C -3.508 -7.729 -3.324 1.4 -97.1 -152.2
H -2.813 -1.148 2.471 -29.3 -127.3 430.8
H -2.841 1.407 1.252 108.2 -167.6 317.5
H -4.967 -2.407 -2.314 130.6 -24.4 424.9
H -0.619 -0.155 -0.889 61.2 -96.7 118.3
H 0.454 -0.796 -0.065 -6.4 171.8 56.5
H -3.963 -1.680 -2.831 -210.0 131.3 195.8
H -16.882 0.897 0.996 -349.0 65.7 -96.2
H 0.710 1.889 0.618 132.2 203.6 -120.5
H -1.504 -0.860 2.671 262.1 129.1 -332.9
H -0.203 -0.325 1.347 216.1 -84.3 -422.1
H -0.726 2.877 0.282 43.5 -244.7 -308.7
H 0.965 2.575 0.868 -73.0 -174.5 -117.9

## C=C(CO/C=C/C(F)(F)F)C(F)F

Energy above the relaxed shape: 1684 zJ

20
forces, positions
C -4.436 -4.052 -9.316 127.0 227.7 163.6
C -1.033 5.454 6.407 101.9 95.5 135.0
C 2.802 1.126 2.654 43.5 50.6 8.9
O 16.295 17.626 23.842 -76.3 -21.4 42.7
C -20.232 -20.734 -24.330 -122.0 -70.6 -44.5
C 0.311 5.170 -5.489 -78.2 -107.9 -169.5
C -24.385 38.110 30.796 -178.4 -183.6 -291.6
F -1.718 -7.201 1.802 -290.4 -206.0 -222.7
F 2.054 1.508 -3.103 -241.2 -87.7 -369.8
F 26.549 -31.251 -26.080 -111.9 -241.6 -345.6
C -7.969 8.896 -5.631 141.0 -12.0 255.1
F 5.656 -7.650 -0.695 223.4 -70.9 178.3
F 0.644 -1.336 2.775 203.3 64.7 343.0
H 2.571 2.195 7.064 149.5 264.7 251.2
H 0.803 -1.359 0.670 97.3 305.6 89.1
H 0.007 -2.067 -1.562 119.5 -12.3 -30.4
H -1.236 -0.098 -0.159 32.7 134.3 -59.2
H 2.970 0.904 -2.818 -224.9 -120.4 -2.6
H -3.209 -4.939 2.867 -0.6 -19.2 -229.4
H 3.562 -0.298 0.301 42.1 -60.1 288.2

## O=C1OC[C@H](c2ccc(Cl)cc2)[C@@H]1CCl

Energy above the relaxed shape: 84 zJ

25
forces, positions
O 0.239 0.614 0.210 146.8 29.1 307.6
C 0.585 1.914 -0.306 46.2 -1.6 250.5
O -2.538 -2.114 -1.017 2.8 -125.6 248.3
C 2.926 3.469 2.613 -120.6 -133.7 162.3
C -3.027 -0.802 -3.856 -108.3 -10.0 74.6
C -0.497 0.587 2.217 -32.1 -35.1 -58.0
C -0.727 0.504 -1.697 82.1 -113.7 -57.0
C 0.266 0.667 -0.733 152.5 -130.5 -174.4
C 0.472 -1.445 0.194 112.2 -64.2 -289.2
Cl 0.390 0.021 -0.564 200.5 -86.9 -434.3
C 0.511 1.493 -3.877 -3.5 9.3 -290.5
C -3.327 0.860 4.088 -72.0 27.5 -176.9
C 5.054 -0.773 -0.381 -47.1 89.6 166.1
C -0.948 -0.909 -2.126 31.9 206.0 108.4
Cl -0.075 0.185 -0.038 -83.6 320.2 32.2
H -0.789 0.000 0.330 -203.9 -130.7 229.7
H -0.013 -3.249 -1.880 -112.3 -223.1 112.7
H 1.050 -0.167 0.268 -211.3 21.3 45.5
H 0.388 -0.706 1.762 116.2 -164.8 28.2
H 0.875 -0.637 0.044 240.0 -190.6 -178.0
H 0.329 -0.464 0.590 -36.3 58.5 -382.8
H 1.252 -0.837 -0.330 -163.1 91.1 -172.6
H -2.603 1.436 2.379 -118.7 126.2 230.7
H 0.677 0.549 1.345 84.9 260.8 181.7
H -0.471 -0.193 0.767 100.9 177.5 27.4

## CC/C=C\C=C\c1ccc(C#N)cc1

Energy above the relaxed shape: 434 zJ

27
forces, positions
C -2.729 -0.796 -3.933 85.4 -454.2 55.8
C -5.161 2.431 -4.108 162.8 -337.9 -2.8
C 1.590 0.406 0.625 213.8 -249.2 100.7
C 3.049 1.032 3.404 177.5 -121.2 120.6
C 0.969 -0.935 1.525 85.7 -40.7 44.3
C 2.196 6.224 3.967 54.6 82.9 75.3
C 3.462 -16.110 -2.084 -36.8 182.9 5.0
C -7.522 14.522 -1.176 -51.4 293.8 60.8
C 2.346 -2.132 2.657 -149.4 388.7 -2.3
C 0.126 -0.954 -2.428 -219.8 346.2 -111.7
C -6.912 9.003 -2.013 -313.3 425.0 -184.1
N 6.231 -7.119 2.731 -392.5 509.7 -224.8
C 5.344 -1.523 8.935 -197.1 220.0 -173.2
C -1.587 5.893 -2.772 -113.0 128.8 -102.0
H 0.732 0.179 0.504 -6.2 -423.9 107.1
H 1.040 1.213 1.505 46.5 -521.4 -28.1
H 0.990 -1.268 1.817 149.4 -513.2 114.3
H 2.347 -2.285 3.363 92.0 -276.5 -82.7
H 1.645 -0.851 -0.498 238.5 -371.9 -68.9
H -1.176 1.162 -0.111 294.5 -297.3 160.4
H -1.809 -1.246 -2.383 233.0 -67.5 207.0
H -1.445 -1.656 -2.720 40.0 -83.5 -37.5
H -2.614 -2.058 -3.726 114.8 132.6 170.1
H 2.301 0.146 2.918 -5.3 339.3 140.6
H -0.229 -0.354 -0.755 -164.1 484.6 47.5
H -3.411 -1.552 -5.215 -249.5 186.9 -250.7
H 0.226 -1.377 -0.033 -92.9 34.6 -145.5

## C#CC[C@H]1CCC=C1O

Energy above the relaxed shape: 200 zJ

19
forces, positions
C -7.185 1.016 -1.641 280.4 -203.6 119.2
C 3.979 -0.073 -0.300 161.5 -186.7 90.9
C 1.236 3.829 4.763 23.1 -156.0 52.4
C 0.336 -1.995 0.975 -3.4 1.9 44.4
C -1.378 -6.050 0.342 76.2 74.9 -67.6
C -1.129 6.705 0.399 -19.9 175.3 -115.1
C 6.041 -7.927 6.931 -160.9 133.4 -86.0
C 1.065 4.281 -2.805 -148.7 29.5 10.4
O 2.801 -1.113 0.340 -239.2 -33.8 88.5
H 3.213 -0.500 0.746 380.3 -214.3 134.3
H -0.802 -2.021 -3.089 -6.9 -195.3 -37.9
H -0.871 -0.055 -0.708 -34.4 -194.7 136.8
H -0.201 -0.112 -0.594 18.5 42.6 145.1
H 0.906 0.334 0.108 171.0 111.0 -34.8
H 0.128 2.886 1.304 89.7 -12.0 -144.1
H 0.516 0.598 -3.270 -8.9 191.4 -217.2
H -0.734 -3.693 -0.776 2.3 285.5 -72.1
H -4.786 2.851 -1.907 -248.1 176.7 -107.8
H -3.136 1.040 -0.820 -324.8 -6.6 66.8